Calculated reaction enthalpies from bond strengths (isolated molecules, 298.15 K, bond dissociation enthalpies in kcal/mol, ±0.5 kcal/mol)

Clc1cc(Br)no1 + C -> CBr + Clc1ccno1; broken Br-C in Clc1cc(Br)no1 82.6, C-H in C 104.7; formed Br-C in CBr 70.2, C-H in Clc1ccno1 116.7; ΔH 187.3 - 186.9 = 0.4 kcal/mol

Clc1cc(Cc2ccccc2)on1 + ClCl -> ClCc1ccccc1 + Clc1cc(Cl)on1; broken C-C in Clc1cc(Cc2ccccc2)on1 100.3, Cl-Cl in ClCl 57.8; formed C-Cl in ClCc1ccccc1 71.6, C-Cl in Clc1cc(Cl)on1 99.2; ΔH 158.1 - 170.8 = -12.7 kcal/mol